Isomers (computed, isolated molecules, 298.15 K, from a machine-learned potential, ±3 kJ/mol):

**C17H15N3S**

| isomer | relative enthalpy (kJ/mol) |
| --- | --- |
| C(=N\c1ccc2c(c1)CCNC2)/c1ccnc2cscc12 | 0 |
| C#CNNc1cncc2c(S)c3c(C)cc(C)cc3cc12 | 225 |

**C7H10BNO2S**

| isomer | relative enthalpy (kJ/mol) |
| --- | --- |
| CSc1cccc(B(O)O)c1N | 0 |
| OB(O)[C@@H]1CCCc2csnc21 | 1 |
| C=C[C@@H](CC#N)S/C=C/B(O)O | 170 |

**C13H26NPS**

| isomer | relative enthalpy (kJ/mol) |
| --- | --- |
| CP(C)[C@@H]1SC[C@@H](C(C)(C)C)[C@@H]2CCN[C@H]21 | 0 |
| CCC[P@@](C)[C@@H]1N[C@@H]2CCCC[C@@H]2CCS1 | 5 |
| CP(C)N1CCCC[C@@H]2SCCCCC[C@H]21 | 29 |